Acidities, calculated (gas phase, 298.15 K, from a machine-learned potential, ±1.9 kJ/mol)

**CC(=O)CCC(=O)C#N**

ion formed: atom; deprotonation enthalpy (kJ/mol)
- CC(=O)C[CH-]C(=O)C#N: C; 1398.3
- CC(=O)[CH-]CC(=O)C#N: C; 1456.6

**OCC(Cl)CF**

- [O-]CC(Cl)CF: O; 1511.4

**CCCC(O)CC**

- CCCC([O-])CC: O; 1559.3

**C=CCC=CCC(C)=O**

- C=CCC=C[CH-]C(C)=O: C; 1477.9
- C=CCC=CCC([CH2-])=O: C; 1524.6